Calculated positions (Å) and forces (eV/Å, ±0.009), distorted molecules. Atoms in the order of the SMILES, hydrogens last

C=C[C@@H](O/C=C\COC)Oc1ccccc1

Energy above the relaxed shape: 11.737 eV

atom x y z Fx Fy Fz
C1 0.474 3.191 0.400 14.078 2.868 -10.831
C2 1.482 2.315 -0.173 -4.962 -0.744 1.393
C3 1.100 0.869 0.071 20.005 1.593 -9.012
O4 0.169 0.570 0.600 -19.754 -5.048 7.666
C5 -1.149 0.762 -0.127 -1.620 -1.447 1.074
C6 -2.401 0.333 0.387 2.992 3.653 -3.220
C7 -2.668 0.035 1.749 6.203 6.738 2.471
O8 -3.452 1.356 2.336 -2.750 -7.716 -1.313
C9 -2.725 2.367 2.540 -0.261 6.416 3.146
O10 1.223 0.143 -1.459 -0.376 0.055 1.469
C11 1.299 -1.211 -1.446 1.278 -3.131 -2.126
C12 1.179 -2.144 -0.375 1.050 -0.330 -2.048
C13 1.539 -3.578 -0.535 -0.083 5.472 -3.581
C14 1.989 -4.076 -1.733 -1.494 1.688 -2.817
C15 1.971 -3.258 -2.957 -2.874 6.727 10.718
C16 1.709 -1.804 -2.822 -1.413 -5.096 6.929
H17 -0.075 3.064 1.102 -6.910 -1.940 8.127
H18 1.102 4.182 0.240 -2.631 -1.023 0.643
H19 2.265 2.448 -0.922 -0.337 0.745 0.550
H20 2.032 0.163 0.555 -1.534 2.217 -1.024
H21 -1.046 0.956 -1.209 0.385 0.224 0.965
H22 -3.207 0.866 -0.201 0.660 -1.444 0.315
H23 -1.505 -0.035 2.299 -3.772 -0.161 -0.939
H24 -3.307 -0.670 1.863 -3.947 -4.607 1.480
H25 -2.376 2.806 1.656 0.267 1.627 -1.407
H26 -3.374 3.255 3.427 1.398 -2.174 -3.083
H27 -1.922 2.267 3.160 2.647 -0.929 1.815
H28 0.934 -1.715 0.560 -0.333 -0.246 1.099
H29 1.410 -4.126 0.268 -0.438 -2.867 3.726
H30 2.004 -5.103 -1.980 0.544 -1.164 0.531
H31 2.244 -3.465 -3.807 2.890 -3.215 -8.548
H32 1.912 -0.977 -3.302 1.089 3.259 -4.171

CCc1ccc(N(C)C)cc1

Energy above the relaxed shape: 1.744 eV

atom x y z Fx Fy Fz
C1 2.459 -1.308 2.867 -0.336 1.742 2.509
C2 2.259 0.164 2.316 -1.240 -4.239 -0.043
C3 1.242 0.126 1.266 -2.030 1.192 -2.748
C4 -0.108 0.396 1.515 -0.913 -0.328 1.310
C5 -1.138 0.349 0.577 6.445 -1.774 -3.702
C6 -0.824 0.046 -0.813 4.364 0.598 3.466
N7 -1.699 0.084 -1.768 -2.550 -1.048 -4.017
C8 -3.014 0.579 -1.540 0.940 0.861 2.819
C9 -1.259 0.108 -3.182 -2.361 1.989 0.713
C10 0.594 -0.140 -1.133 -1.300 0.622 2.363
C11 1.562 -0.028 -0.146 -0.997 -0.778 2.905
H12 3.207 -1.293 3.706 -0.499 0.015 -0.716
H13 1.503 -1.648 3.354 0.858 0.173 -0.814
H14 2.815 -1.987 2.151 0.157 -0.867 -1.097
H15 2.008 0.735 3.128 -0.812 1.647 1.807
H16 3.111 0.509 1.899 3.036 1.058 -1.056
H17 -0.480 0.588 2.549 0.688 -0.053 -0.677
H18 -2.058 0.575 0.730 -5.624 1.400 1.734
H19 -3.538 0.138 -0.698 0.164 -0.584 0.065
H20 -3.640 0.562 -2.337 -1.438 -0.587 -2.630
H21 -2.951 1.616 -1.266 0.043 0.950 0.248
H22 -2.132 0.140 -3.882 0.631 -0.494 0.871
H23 -0.610 -0.660 -3.401 1.166 -1.823 -0.514
H24 -0.761 1.045 -3.356 0.582 0.517 -0.145
H25 0.924 -0.325 -2.098 0.334 -0.260 -1.628
H26 2.593 -0.272 -0.250 0.692 0.069 -1.025

C=C(C)c1ccc(C(=O)OC)cc1

Energy above the relaxed shape: 5.411 eV

atom x y z Fx Fy Fz
C1 0.947 1.763 3.342 -9.118 4.224 8.951
C2 1.397 1.146 2.421 4.535 -3.495 -12.766
C3 2.806 1.395 1.979 3.265 -0.522 3.185
C4 0.554 0.584 1.134 4.810 3.658 9.416
C5 0.915 0.597 -0.067 10.810 5.784 -3.170
C6 0.295 0.044 -1.005 -3.477 -3.449 -9.882
C7 -0.910 -0.628 -0.765 -1.950 -0.756 -0.153
C8 -1.859 -1.261 -1.872 2.922 0.700 4.117
O9 -2.836 -1.900 -1.553 0.340 0.660 -1.327
O10 -1.235 -1.094 -3.029 -3.221 -1.586 -1.521
C11 -2.132 -1.737 -4.037 3.652 -0.811 -2.439
C12 -1.297 -0.720 0.574 -1.304 -0.860 -1.505
C13 -0.424 -0.112 1.465 -9.359 -4.697 5.358
H14 -0.320 1.667 3.429 3.522 0.572 0.263
H15 1.453 2.302 4.139 -0.018 -0.176 -0.332
H16 3.401 1.807 2.946 -1.173 -0.646 -2.277
H17 3.352 0.471 1.746 -0.252 -0.120 0.083
H18 3.070 2.022 1.132 -0.822 0.484 0.134
H19 1.994 1.142 -0.287 -2.892 -1.346 0.165
H20 0.656 0.083 -2.156 -0.752 -0.012 2.978
H21 -2.291 -2.832 -3.891 0.621 0.945 0.213
H22 -3.069 -1.311 -4.125 -1.721 1.281 0.396
H23 -1.566 -1.526 -5.020 -0.949 -0.630 1.534
H24 -2.284 -1.239 0.819 1.718 0.792 -0.083
H25 -0.789 -0.158 2.545 0.813 0.006 -1.339

C=CCO[C@@H](C=C)CO

Energy above the relaxed shape: 0.373 eV

atom x y z Fx Fy Fz
C1 0.214 3.171 -0.491 3.084 -0.124 -2.261
C2 -0.658 2.569 0.238 -3.323 -0.636 1.453
C3 -0.801 1.126 0.511 0.779 -1.099 0.021
O4 0.327 0.447 -0.033 -0.047 -0.364 0.114
C5 0.304 -0.982 0.187 0.222 1.418 0.577
C6 -0.685 -1.603 -0.688 -1.271 -1.467 -0.469
C7 -1.658 -2.421 -0.249 0.393 0.509 0.668
C8 1.713 -1.425 -0.046 0.196 0.435 -2.965
O9 2.647 -0.786 0.738 0.057 1.945 0.525
H10 1.047 2.595 -0.991 -1.036 0.799 0.710
H11 0.142 4.216 -0.694 0.070 0.470 0.000
H12 -1.522 3.127 0.629 0.490 -0.005 -0.018
H13 -1.730 0.681 0.102 0.268 0.483 0.063
H14 -0.813 0.944 1.594 -0.127 0.080 0.020
H15 0.078 -1.167 1.230 -0.301 -0.049 0.458
H16 -0.605 -1.445 -1.753 0.189 0.219 -0.125
H17 -1.788 -2.607 0.813 0.189 0.069 0.019
H18 -2.393 -2.913 -0.851 -0.034 -0.014 -0.596
H19 1.810 -2.464 0.117 0.004 -1.160 0.229
H20 1.918 -1.246 -1.170 -0.160 -0.254 1.394
H21 2.435 0.180 0.660 0.358 -1.253 0.182